Effects of one substituent, computed (isolated molecules, 298.15 K, from a machine-learned potential, ±2 kJ/mol)

**Bond dissociation enthalpy**

substituent,molecule,product,bond dissociation enthalpy (kJ/mol)
vinyl,C=Cc1nccc(C#N)n1,C=Cc1nc[c]c(C#N)n1 + [H],486.3
phenyl,N#Cc1ccnc(-c2ccccc2)n1,N#Cc1[c]cnc(-c2ccccc2)n1 + [H],486.7
amino,N#Cc1ccnc(N)n1,N#Cc1[c]cnc(N)n1 + [H],490.8
acetamido,CC(=O)Nc1nccc(C#N)n1,CC(=O)Nc1nc[c]c(C#N)n1 + [H],491.1
fluoro,N#Cc1ccnc(F)n1,N#Cc1[c]cnc(F)n1 + [H],492.0

substituent,molecule,product,bond dissociation enthalpy (kJ/mol)
isopropyl,C=Cc1ccccc1C(C)C,C=Cc1ccc[c]c1C(C)C + [H],465.7
dimethylamino,C=Cc1ccccc1N(C)C,C=Cc1ccc[c]c1N(C)C + [H],468.5
methyl,C=Cc1ccccc1C,C=Cc1ccc[c]c1C + [H],470.4
benzyl,C=Cc1ccccc1Cc1ccccc1,C=Cc1ccc[c]c1Cc1ccccc1 + [H],470.7
nitro,C=Cc1ccccc1[N+](=O)[O-],C=Cc1ccc[c]c1[N+](=O)[O-] + [H],482.2

**Deprotonation enthalpy**

substituent,molecule,product,deprotonation enthalpy (kJ/mol)
nitro,C#CCOC(=O)NC[N+](=O)[O-],C#CCOC(=O)N[CH-][N+](=O)[O-],1443.0
formyl,C#CCOC(=O)NCC=O,C#CCOC(=O)N[CH-]C=O,1462.8
acetyl,C#CCOC(=O)NCC(C)=O,C#CCOC(=O)N[CH-]C(C)=O,1474.4
methoxycarbonyl,C#CCOC(=O)NCC(=O)OC,C#CCOC(=O)N[CH-]C(=O)OC,1504.6
carbamoyl,C#CCOC(=O)NCC(N)=O,C#CCOC(=O)N[CH-]C(N)=O,1517.7